Conformers of N/C(O)=C/C(=O)Cc1cccs1, calculated (gas phase, atoms numbered as in the SMILES, hydrogens last, ±0.4 kJ/mol)

| conformer | shape | ΔE (kJ/mol) |
| --- | --- | --- |
| 1 | H13-N1-C2-O3 -10°; N1-C2-O3-H15 -179°; C2-C4-C5-O6 0°; C4-C5-C7-C8 -9°; C5-C7-C8-C9 95°; hydrogen bond O3-H···O6 1.49 Å | 0.00 |
| 2 | H13-N1-C2-O3 169°; N1-C2-O3-H15 179°; C2-C4-C5-O6 1°; C4-C5-C7-C8 91°; C5-C7-C8-C9 65°; hydrogen bond O3-H···O6 1.52 Å | 3.58 |
| 3 | H13-N1-C2-O3 167°; N1-C2-O3-H15 179°; C2-C4-C5-O6 1°; C4-C5-C7-C8 79°; C5-C7-C8-C9 -117°; hydrogen bond O3-H···O6 1.53 Å | 3.61 |
| 4 | H13-N1-C2-O3 -171°; N1-C2-O3-H15 -178°; C2-C4-C5-O6 1°; C4-C5-C7-C8 81°; C5-C7-C8-C9 72°; hydrogen bond O3-H···O6 1.53 Å | 3.86 |
| 5 | H13-N1-C2-O3 13°; N1-C2-O3-H15 179°; C2-C4-C5-O6 1°; C4-C5-C7-C8 92°; C5-C7-C8-C9 89°; hydrogen bond O3-H···O6 1.52 Å | 4.04 |